Conformers, calculated (gas phase, atoms numbered as in the SMILES, hydrogens last, ±0.4 kJ/mol)

**C[P@@](CCS(C)(=O)=O)[C@H]1CCC[C@@H](N)C1**

conformer: shape | relative energy (kJ/mol)
1: C1-P2-C3-C4 51°; P2-C3-C4-S5 156°; C3-C4-S5-C6 61°; C1-P2-C9-C10 79°; C12-C13-N14-H34 -178°; P2 on C9 equatorial; N14 on C13 equatorial | 0.00
2: C1-P2-C3-C4 -77°; P2-C3-C4-S5 -177°; C3-C4-S5-C6 -180°; C1-P2-C9-C10 -45°; C12-C13-N14-H34 -178°; P2 on C9 equatorial; N14 on C13 equatorial | 3.38
3: C1-P2-C3-C4 -82°; P2-C3-C4-S5 180°; C3-C4-S5-C6 178°; C1-P2-C9-C10 176°; C12-C13-N14-H34 63°; P2 on C9 equatorial; N14 on C13 equatorial | 3.92
4: C1-P2-C3-C4 -80°; P2-C3-C4-S5 -179°; C3-C4-S5-C6 178°; C1-P2-C9-C10 -48°; C12-C13-N14-H34 63°; P2 on C9 equatorial; N14 on C13 equatorial | 4.51
5: C1-P2-C3-C4 170°; P2-C3-C4-S5 -173°; C3-C4-S5-C6 -66°; C1-P2-C9-C10 -57°; C12-C13-N14-H34 -59°; P2 on C9 equatorial; N14 on C13 equatorial | 4.58

**C[P@@](CCS[C@]12CCCS[C@@H]1CCOCC2)Cc1nnc[nH]1**

1: C1-P2-C3-C4 174°; P2-C3-C4-S5 174°; C3-C4-S5-C6 97°; C4-S5-C6-C7 52°; C1-P2-C17-C18 179° | 0.00
2: C1-P2-C3-C4 50°; P2-C3-C4-S5 -179°; C3-C4-S5-C6 -170°; C4-S5-C6-C7 -47°; C1-P2-C17-C18 70°; S5 on C6 axial; C16 on C6 equatorial; C12 on C11 equatorial | 4.72
3: C1-P2-C3-C4 44°; P2-C3-C4-S5 176°; C3-C4-S5-C6 169°; C4-S5-C6-C7 -70°; C1-P2-C17-C18 70°; S5 on C6 axial; C16 on C6 equatorial; C12 on C11 equatorial | 5.53
4: C1-P2-C3-C4 57°; P2-C3-C4-S5 180°; C3-C4-S5-C6 74°; C4-S5-C6-C7 -92°; C1-P2-C17-C18 -166°; S5 on C6 axial; C16 on C6 equatorial; C12 on C11 equatorial | 5.85
5: C1-P2-C3-C4 55°; P2-C3-C4-S5 -173°; C3-C4-S5-C6 -98°; C4-S5-C6-C7 -55°; C1-P2-C17-C18 -166° | 7.58

**C[P@@](CCS[C@]12CCCS[C@H]1CCOCC2)Cc1nnc[nH]1**

1: C1-P2-C3-C4 -175°; P2-C3-C4-S5 174°; C3-C4-S5-C6 104°; C4-S5-C6-C7 -60°; C1-P2-C17-C18 -171° | 0.00
2: C1-P2-C3-C4 49°; P2-C3-C4-S5 79°; C3-C4-S5-C6 105°; C4-S5-C6-C7 68°; C1-P2-C17-C18 -173°; S5 on C6 equatorial; C16 on C6 axial; C12 on C11 equatorial | 2.01
3: C1-P2-C3-C4 -80°; P2-C3-C4-S5 176°; C3-C4-S5-C6 96°; C4-S5-C6-C7 67°; C1-P2-C17-C18 -63°; S5 on C6 equatorial; C16 on C6 axial; C12 on C11 equatorial | 2.67
4: C1-P2-C3-C4 -73°; P2-C3-C4-S5 -175°; C3-C4-S5-C6 -100°; C4-S5-C6-C7 -68°; C1-P2-C17-C18 72°; S5 on C6 equatorial; C16 on C6 axial; C12 on C11 equatorial | 3.49
5: C1-P2-C3-C4 -75°; P2-C3-C4-S5 172°; C3-C4-S5-C6 71°; C4-S5-C6-C7 -88°; C1-P2-C17-C18 69°; S5 on C6 equatorial; C16 on C6 axial; C12 on C11 equatorial | 8.66

**C[P@@](CCS[C@@H]1CC[C@@H]2N[C@H]3CC[C@@H]3C[C@H]2NC1)c1nnns1**

1: C1-P2-C3-C4 155°; P2-C3-C4-S5 46°; C3-C4-S5-C6 -167°; C4-S5-C6-C7 -74°; C1-P2-C19-N20 4° | 0.00
2: C1-P2-C3-C4 21°; P2-C3-C4-S5 62°; C3-C4-S5-C6 104°; C4-S5-C6-C7 -61°; C1-P2-C19-N20 -163° | 0.56
3: C1-P2-C3-C4 -179°; P2-C3-C4-S5 58°; C3-C4-S5-C6 -98°; C4-S5-C6-C7 -79°; C1-P2-C19-N20 -154° | 1.29
4: C1-P2-C3-C4 -178°; P2-C3-C4-S5 -178°; C3-C4-S5-C6 -68°; C4-S5-C6-C7 -71°; C1-P2-C19-N20 8° | 5.56
5: C1-P2-C3-C4 28°; P2-C3-C4-S5 66°; C3-C4-S5-C6 180°; C4-S5-C6-C7 -78°; C1-P2-C19-N20 30° | 6.70

**C[P@@](CCS[C@@H]1CC[C@H]2N[C@@H]3CC[C@H]3C[C@@H]2NC1)c1nnns1**

1: C1-P2-C3-C4 -164°; P2-C3-C4-S5 -50°; C3-C4-S5-C6 -100°; C4-S5-C6-C7 -167°; C1-P2-C19-N20 -53° | 0.00
2: C1-P2-C3-C4 -102°; P2-C3-C4-S5 56°; C3-C4-S5-C6 70°; C4-S5-C6-C7 -162°; C1-P2-C19-N20 -148° | 7.21
3: C1-P2-C3-C4 -174°; P2-C3-C4-S5 174°; C3-C4-S5-C6 65°; C4-S5-C6-C7 44°; C1-P2-C19-N20 -139° | 8.71
4: C1-P2-C3-C4 -81°; P2-C3-C4-S5 -178°; C3-C4-S5-C6 94°; C4-S5-C6-C7 69°; C1-P2-C19-N20 33° | 10.64
5: C1-P2-C3-C4 174°; P2-C3-C4-S5 180°; C3-C4-S5-C6 -71°; C4-S5-C6-C7 87°; C1-P2-C19-N20 -38° | 12.33

**C[P@@](CCS[C@@H]1CC[C@H]2N[C@H]3CC[C@@H]3C[C@@H]2NC1)c1nnns1**

1: C1-P2-C3-C4 -170°; P2-C3-C4-S5 -58°; C3-C4-S5-C6 -66°; C4-S5-C6-C7 -65°; C1-P2-C19-N20 -60°; C8 on C9 equatorial; C12 on C11 equatorial; C13 on C14 equatorial; N17 on C16 equatorial | 0.00
2: C1-P2-C3-C4 41°; P2-C3-C4-S5 78°; C3-C4-S5-C6 -175°; C4-S5-C6-C7 -176°; C1-P2-C19-N20 8°; C8 on C9 equatorial; C12 on C11 equatorial; C13 on C14 equatorial; N17 on C16 equatorial | 2.87
3: C1-P2-C3-C4 58°; P2-C3-C4-S5 97°; C3-C4-S5-C6 -171°; C4-S5-C6-C7 75°; C1-P2-C19-N20 -11°; C8 on C9 equatorial; C12 on C11 equatorial; C13 on C14 equatorial; N17 on C16 equatorial | 3.20
4: C1-P2-C3-C4 -74°; P2-C3-C4-S5 -171°; C3-C4-S5-C6 -70°; C4-S5-C6-C7 86°; C1-P2-C19-N20 -149°; C8 on C9 equatorial; C12 on C11 equatorial; C13 on C14 equatorial; N17 on C16 equatorial | 6.93
5: C1-P2-C3-C4 -60°; P2-C3-C4-S5 -55°; C3-C4-S5-C6 -174°; C4-S5-C6-C7 72°; C1-P2-C19-N20 28°; C8 on C9 equatorial; C12 on C11 equatorial; C13 on C14 equatorial; N17 on C16 equatorial | 10.64